Proton affinities, calculated (isolated molecules, 298.15 K, from a machine-learned potential, ±2 kJ/mol):

CC(=O)c1ccc2nc(C(N)=O)[nH]c2c1:

{"ion_formed": "CC(=O)c1ccc2[nH+]c(C(N)=O)[nH]c2c1", "atom": "N", "proton_affinity_kj_per_mol": 903}
{"ion_formed": "CC(=[OH+])c1ccc2nc(C(N)=O)[nH]c2c1", "atom": "O", "proton_affinity_kj_per_mol": 875}
{"ion_formed": "CC(=O)c1ccc2nc(C(N)=[OH+])[nH]c2c1", "atom": "O", "proton_affinity_kj_per_mol": 856}

CC(=O)c1ccc2nc(C)[nH]c2c1:

{"ion_formed": "CC(=O)c1ccc2[nH+]c(C)[nH]c2c1", "atom": "N", "proton_affinity_kj_per_mol": 955}
{"ion_formed": "CC(=[OH+])c1ccc2nc(C)[nH]c2c1", "atom": "O", "proton_affinity_kj_per_mol": 895}